## Calculated enthalpies of homolysis (gas phase, 298.15 K, ±0.5 kcal/mol)

### C=COCC(=C)CCl

bond: radicals formed; enthalpy of homolysis (kcal/mol)
- C-O: C=C[O] + [CH2]C(=C)CCl; 52.9
- C-Cl: [CH2]C(=C)COC=C + [Cl]; 71.6
- C-H: C=CO[CH]C(=C)CCl + [H]; 85.2
- C-H: C=COCC(=C)[CH]Cl + [H]; 86.4
- C-C: [CH2]OC=C + C=[C]CCl; 97.4
- C-C: C=[C]COC=C + [CH2]Cl; 99.1
- C-O: [CH]=C + C=C(C[O])CCl; 100.8
- C-H: C=[C]OCC(=C)CCl + [H]; 109.9
- C-H: [CH]=C(CCl)COC=C + [H]; 112.7
- C-H: [CH]=COCC(=C)CCl + [H]; 112.9

### C=COCC(=C)CF

- C-O: C=C[O] + [CH2]C(=C)CF; 52.2
- C-H: C=CO[CH]C(=C)CF + [H]; 84.7
- C-H: C=COCC(=C)[CH]F + [H]; 86.6
- C-C: [CH2]OC=C + C=[C]CF; 98.5
- C-F: [CH2]C(=C)COC=C + [F]; 98.9
- C-O: [CH]=C + C=C(C[O])CF; 100.8
- C-C: C=[C]COC=C + [CH2]F; 101.5
- C-H: C=[C]OCC(=C)CF + [H]; 109.9
- C-H: [CH]=C(CF)COC=C + [H]; 112.5
- C-H: [CH]=COCC(=C)CF + [H]; 112.8

### C=COCC(=C)CN

- C-O: C=C[O] + [CH2]C(=C)CN; 52.4
- C-N: [CH2]C(=C)COC=C + [NH2]; 72.8
- C-H: C=COCC(=C)[CH]N + [H]; 79.2
- C-H: C=CO[CH]C(=C)CN + [H]; 84.7
- C-C: C=[C]COC=C + [CH2]N; 93.1
- C-C: [CH2]OC=C + C=[C]CN; 96.8
- N-H: C=COCC(=C)C[NH] + [H]; 100.0
- C-O: [CH]=C + C=C(CN)C[O]; 100.3
- C-H: C=[C]OCC(=C)CN + [H]; 109.9
- C-H: [CH]=C(CN)COC=C + [H]; 112.2
- C-H: [CH]=COCC(=C)CN + [H]; 113.0

### C=COCC(=C)CO

- C-O: C=C[O] + [CH2]C(=C)CO; 52.4
- C-H: C=COCC(=C)[CH]O + [H]; 80.3
- C-O: [CH2]C(=C)COC=C + [OH]; 81.1
- C-H: C=CO[CH]C(=C)CO + [H]; 84.9
- C-C: C=[C]COC=C + [CH2]O; 97.2
- C-C: [CH2]OC=C + C=[C]CO; 98.2
- C-O: [CH]=C + C=C(C[O])CO; 100.8
- O-H: C=COCC(=C)C[O] + [H]; 105.3
- C-H: C=[C]OCC(=C)CO + [H]; 110.0
- C-H: [CH]=C(CO)COC=C + [H]; 111.8
- C-H: [CH]=COCC(=C)CO + [H]; 112.8

### C=COCC(=C)COC

- C-O: C=C[O] + [CH2]C(=C)COC; 52.1
- C-O: [CH2]C(=C)COC=C + C[O]; 72.3
- C-H: C=COCC(=C)[CH]OC + [H]; 82.5
- C-O: C=COCC(=C)C[O] + [CH3]; 83.5
- C-H: C=CO[CH]C(=C)COC + [H]; 84.7
- C-H: [CH2]OCC(=C)COC=C + [H]; 96.2
- C-C: C=[C]COC=C + [CH2]OC; 96.8
- C-C: [CH2]OC=C + C=[C]COC; 98.4
- C-O: [CH]=C + C=C(C[O])COC; 100.6
- C-H: C=[C]OCC(=C)COC + [H]; 109.6
- C-H: [CH]=C(COC)COC=C + [H]; 112.0
- C-H: [CH]=COCC(=C)COC + [H]; 112.9

### C=COCC(=C)Cl

- C-O: C=C[O] + [CH2]C(=C)Cl; 51.6
- C-H: C=CO[CH]C(=C)Cl + [H]; 85.4
- C-Cl: C=[C]COC=C + [Cl]; 94.9
- C-C: [CH2]OC=C + C=[C]Cl; 98.0
- C-O: [CH]=C + C=C(Cl)C[O]; 100.5
- C-H: C=[C]OCC(=C)Cl + [H]; 110.2
- C-H: [CH]=COCC(=C)Cl + [H]; 113.0
- C-H: [CH]=C(Cl)COC=C + [H]; 113.6

### C=COCC(=C)F

- C-O: C=C[O] + [CH2]C(=C)F; 50.4
- C-H: C=CO[CH]C(=C)F + [H]; 85.9
- C-O: [CH]=C + C=C(F)C[O]; 100.8
- C-C: [CH2]OC=C + C=[C]F; 102.0
- C-H: C=[C]OCC(=C)F + [H]; 110.5
- C-H: [CH]=COCC(=C)F + [H]; 113.4
- C-H: [CH]=C(F)COC=C + [H]; 115.5
- C-F: C=[C]COC=C + [F]; 124.5

### C=COCC(=C)O

- C-O: C=C[O] + [CH2]C(=C)O; 52.5
- O-H: C=COCC(=C)[O] + [H]; 84.6
- C-H: C=CO[CH]C(=C)O + [H]; 85.2
- C-C: [CH2]OC=C + C=[C]O; 99.4
- C-O: [CH]=C + C=C(O)C[O]; 99.6
- C-H: C=[C]OCC(=C)O + [H]; 110.4
- C-O: C=[C]COC=C + [OH]; 110.6
- C-H: [CH]=COCC(=C)O + [H]; 113.0
- C-H: [CH]=C(O)COC=C + [H]; 115.3